Isomers, computed (gas phase, 298.15 K):

C11H14F3N3O3S3 (±0.014 eV)

| isomer | relative enthalpy (eV) |
| --- | --- |
| C[C@H]1SC[C@@H](S(=O)(=O)Nc2cc(CCO)c(C(F)(F)F)nn2)S1 | 0.088 |
| C[C@H]1SC[C@H](S(=O)(=O)Nc2cc(CCO)c(C(F)(F)F)nn2)S1 | 0.000 |

C13H17NO3S (±0.03 eV)

| isomer | relative enthalpy (eV) |
| --- | --- |
| O=C[C@H]1CCCC[C@@H]1S(=O)(=O)Nc1ccccc1 | 0.389 |
| O=C(O)[C@H]1CC[C@H]2C[C@@H](Oc3ccsc3)N[C@@H]2C1 | 0.000 |